Calculated geometry (isolated molecules, Å, at the energy minimum)

32
C9H16BNO5
C -0.013 -0.392 1.805
C 0.657 -3.511 -0.638
H 0.554 -1.470 3.559
B -1.891 0.027 -0.506
H 1.496 -3.545 -1.326
C 0.124 -1.311 -1.204
O -2.602 1.180 -0.524
O 0.415 -2.167 -0.210
H -0.469 0.861 -2.691
O -2.517 -1.180 -0.497
H -0.227 -3.907 -1.130
H 1.670 2.721 -0.456
H -0.738 2.050 1.295
C 0.472 0.409 0.608
H 0.875 -4.070 0.266
H 1.723 -0.230 3.036
H 1.539 0.219 0.451
H 0.942 2.135 1.820
N -0.249 2.422 -1.315
H -3.468 -1.078 -0.418
C 0.083 1.075 -1.779
C 1.026 -1.000 2.702
H 1.598 -1.733 2.134
C 0.293 1.891 0.976
H 1.154 0.985 -2.011
C 0.606 2.803 -0.194
H 0.402 3.840 0.070
O 0.171 -1.618 -2.369
O -1.200 -0.454 2.044
C -0.285 0.048 -0.692
H -2.003 1.922 -0.728
H -0.139 3.077 -2.077

Structure: COC(=O)[C@]1(B(O)O)CNCC[C@H]1C(C)=O

29
C9H19N
H -0.043 2.891 2.662
H 1.936 -1.369 0.935
H -1.812 1.579 -0.253
H 2.079 -0.014 -0.176
H -0.323 -0.473 1.704
H 2.554 -1.574 -2.003
H -0.871 -0.185 -1.327
C -0.223 -2.595 -0.229
H 0.622 0.090 -2.230
C 1.363 -0.701 0.283
H -1.194 1.552 2.618
H 0.290 -3.221 0.504
H -2.157 3.668 1.758
N -2.382 2.169 0.340
C 0.375 1.418 1.182
H -0.422 -1.277 -2.637
C 1.854 -2.286 -1.563
C 0.729 -1.563 -0.827
H 1.453 -2.907 -2.365
C -1.521 3.051 1.123
C 0.396 0.085 1.112
H -0.616 -3.246 -1.011
C -0.591 2.218 1.999
H -2.983 2.707 -0.269
H 1.093 1.983 0.592
H -0.916 3.730 0.509
C -0.030 -0.680 -1.812
H 2.412 -2.932 -0.883
H -1.071 -2.120 0.263

Structure: CC(C)(C)C/C=C/CCN

27
C12H14O
C 0.287 -0.703 -1.493
H 2.006 -1.977 -1.340
O -2.110 0.167 0.954
C 1.997 1.057 -2.849
C -0.576 -0.032 2.824
H 3.511 -0.431 -2.534
H 0.468 -0.233 3.072
H 0.280 2.335 -3.015
C -0.438 -1.496 0.791
H -1.605 3.344 4.022
C -1.312 2.381 3.683
C -0.764 -0.111 1.308
H -0.100 0.623 0.838
C -0.184 0.519 -1.974
H -1.221 0.783 -1.811
H 2.654 1.733 -3.377
H -2.343 1.016 1.344
H 0.593 -1.733 1.063
H -0.405 -2.661 -1.010
H -1.655 -1.424 -0.975
C -0.959 1.283 3.333
C 1.627 -1.029 -1.702
H -1.188 -0.800 3.300
C 2.477 -0.159 -2.375
H -1.088 -2.214 1.296
C 0.663 1.393 -2.647
C -0.615 -1.630 -0.724

Structure: C#CC[C@H](O)CCc1ccccc1

31
C9H20OSi
H -0.838 1.648 -0.328
C -1.918 -0.912 -1.379
C 0.280 0.091 -2.069
H -2.548 -0.071 -1.690
H -0.052 -1.539 -3.480
H 3.071 1.077 1.528
H -1.831 -1.554 -2.263
Si 0.622 0.772 1.478
C 0.252 2.231 2.588
H -0.732 2.134 3.049
H 0.988 2.308 3.389
H -3.710 -2.000 -0.673
H -0.046 -1.279 -0.454
O -2.260 -2.052 0.710
H 1.391 -0.592 -3.800
H -0.387 -0.987 2.903
H 0.845 -1.670 1.856
H 1.324 -0.762 3.289
C 2.327 0.990 0.734
C -0.724 0.678 0.170
H 2.392 1.888 0.118
H 1.141 0.631 -1.674
H -1.648 0.518 0.734
C 0.599 -0.806 2.475
H -0.309 0.826 -2.627
H 1.370 -1.736 -2.461
C 0.771 -1.005 -3.005
H 0.268 3.169 2.031
H 2.608 0.136 0.114
C -0.560 -0.419 -0.896
C -2.687 -1.711 -0.367

Structure: CC[C@H](CC=O)C[Si](C)(C)C

17
C6H8N2S
C 1.237 2.912 -0.601
H 1.197 2.578 0.426
N 0.379 0.182 -0.119
H -0.483 -2.955 0.627
C -1.407 -1.418 1.840
S -0.266 -1.526 -1.834
H -1.551 -2.057 2.709
C -0.021 -1.058 -0.203
H -1.186 -0.409 2.181
H 1.550 3.925 -0.802
C 0.477 0.709 -1.382
H -2.338 -1.390 1.276
C 0.907 2.088 -1.598
N 0.173 -0.053 -2.417
H 0.941 2.404 -2.630
H 0.655 -1.989 1.555
C -0.266 -1.944 0.974

Structure: C=Cc1nsc(CC)n1

29
C11H16N2
H 1.993 -0.801 2.699
C 1.407 0.352 -1.304
C 1.479 -1.490 2.021
H 2.913 -0.593 -0.128
C -1.836 1.864 -2.335
C -0.784 -1.172 3.015
H -0.383 -0.304 3.545
C 0.380 1.963 -3.391
N -0.512 1.288 -2.476
H 0.941 2.776 -2.915
H 1.090 1.264 -3.828
H -1.558 -1.604 3.648
C 0.032 0.652 -1.378
C 0.342 -2.168 2.774
H -0.040 -3.006 2.184
H 2.094 0.647 -2.081
H 2.223 -2.225 1.707
H 0.710 -2.578 3.716
N -0.809 0.313 -0.400
C 0.987 -0.730 0.814
H -1.993 -1.542 1.272
H -2.202 2.127 -3.325
C -1.387 -0.731 1.688
H -1.832 2.762 -1.707
H -2.057 0.119 1.813
C 1.861 -0.343 -0.204
H -0.211 2.382 -4.202
C -0.346 -0.364 0.661
H -2.504 1.141 -1.882

Structure: CN(C)c1ccc2c(n1)CCCC2